Geometry and vibrations, calculated (gas phase, Å, at the energy minimum):

**CS[C@@H]1C[C@@](OC(F)(F)F)(/C(=N/O)[Si](C)(C)C)OC[C@@H]1Cl, C11H19ClF3NO3SSi**

Frequencies (harmonic, cm-1): 22, 23, 42, 52, 58, 87, 90, 98, 120, 130, 145, 148, 154, 165, 170, 174, 200, 210, 214, 220, 231, 235, 247, 259, 275, 297, 308, 343, 375, 390, 437, 457, 475, 500, 520, 555, 558, 596, 600, 629, 649, 687, 688, 700, 713, 731, 739, 769, 778, 787, 820, 863, 871, 875, 885, 898, 918, 978, 984, 988, 1020, 1026, 1055, 1063, 1094, 1151, 1176, 1195, 1206, 1233, 1254, 1274, 1282, 1286, 1286, 1288, 1294, 1299, 1329, 1353, 1362, 1378, 1390, 1416, 1453, 1460, 1462, 1464, 1467, 1472, 1474, 1480, 1494, 1513, 1648, 3027, 3029, 3032, 3044, 3048, 3064, 3077, 3085, 3099, 3102, 3112, 3126, 3134, 3136, 3139, 3147, 3150, 3161, 3836
Zero-point energy: 189.8 kcal/mol
Entropy at 298.15 K (vibrations below 60 cm^-1 counted as 60): 699.3 J/(mol K)
Rotational constants (GHz): 0.337, 0.185, 0.152

40
CS[C@@H]1C[C@@](OC(F)(F)F)(/C(=N/O)[Si](C)(C)C)OC[C@@H]1Cl C11H19ClF3NO3SSi
C -2.4986 -3.0005 3.3761
S -2.4682 -1.6391 2.1936
C -0.7345 -1.7265 1.6512
C -0.1588 -0.3298 1.3911
C -0.6333 0.3132 0.0884
O -1.9881 0.7114 0.3550
C -2.7775 1.1440 -0.6483
F -2.1312 1.7716 -1.6256
F -3.6742 1.9735 -0.1371
F -3.4500 0.1350 -1.2164
C 0.2767 1.4945 -0.2294
N -0.1513 2.5960 0.2596
O 0.7182 3.6620 -0.0056
Si 1.9295 1.3240 -1.1872
C 2.3429 -0.4597 -1.5545
C 3.3035 1.9936 -0.1174
C 1.7373 2.2697 -2.7779
O -0.5709 -0.5467 -1.0049
C -1.1432 -1.8427 -0.8097
C -0.4940 -2.5263 0.3740
Cl -1.1012 -4.1986 0.4630
H -1.7401 -2.8569 4.1433
H -3.4797 -2.9647 3.8448
H -2.3663 -3.9604 2.8881
H -0.1805 -2.1797 2.4741
H -0.3932 0.3505 2.2071
H 0.9284 -0.4132 1.3190
H 0.2496 4.4059 0.3802
H 2.3703 -1.0722 -0.6519
H 1.6398 -0.9100 -2.2513
H 3.3408 -0.4927 -1.9980
H 3.3612 1.4506 0.8277
H 4.2589 1.8625 -0.6295
H 3.1683 3.0489 0.1047
H 0.9177 1.8612 -3.3701
H 1.5267 3.3194 -2.5803
H 2.6500 2.2042 -3.3726
H -0.9464 -2.3870 -1.7286
H -2.2191 -1.7764 -0.6510
H 0.5800 -2.6084 0.2060

**CS[C@@H]1C[C@@](OC(F)(F)F)(/C(=N\O)[Si](C)(C)C)OC[C@@H]1Cl, C11H19ClF3NO3SSi**

Frequencies (harmonic, cm-1): 29, 39, 40, 48, 70, 78, 92, 102, 118, 135, 146, 150, 160, 167, 173, 176, 193, 209, 213, 219, 226, 229, 259, 265, 286, 319, 323, 363, 386, 399, 415, 448, 469, 495, 516, 544, 580, 592, 623, 641, 646, 686, 687, 706, 708, 739, 752, 774, 777, 781, 820, 857, 866, 869, 884, 919, 926, 969, 976, 987, 996, 1017, 1048, 1068, 1085, 1158, 1181, 1194, 1204, 1236, 1250, 1277, 1282, 1284, 1289, 1292, 1296, 1304, 1337, 1355, 1364, 1371, 1398, 1418, 1454, 1458, 1462, 1466, 1468, 1475, 1479, 1482, 1505, 1508, 1656, 3027, 3032, 3033, 3040, 3043, 3052, 3079, 3088, 3104, 3112, 3114, 3124, 3128, 3132, 3138, 3146, 3151, 3158, 3830
Zero-point energy: 190.0 kcal/mol
Entropy at 298.15 K (vibrations below 60 cm^-1 counted as 60): 695.6 J/(mol K)
Rotational constants (GHz): 0.326, 0.200, 0.169

40
CS[C@@H]1C[C@@](OC(F)(F)F)(/C(=N\O)[Si](C)(C)C)OC[C@@H]1Cl C11H19ClF3NO3SSi
C -0.3902 0.9814 -4.1189
S -1.7913 1.4700 -3.1007
C -0.9302 2.0543 -1.6035
C 0.2515 1.2026 -1.1274
C -0.1249 -0.1179 -0.4587
O -0.5439 -0.9948 -1.5204
C -1.0353 -2.2121 -1.2349
F -2.3104 -2.1754 -0.8373
F -0.3552 -2.8552 -0.2847
F -0.9847 -2.9340 -2.3440
C 1.0697 -0.6500 0.3294
N 2.1654 -1.0476 -0.2011
O 2.1688 -1.0210 -1.6084
Si 1.0967 -0.6540 2.2322
C 2.7842 -1.2518 2.7405
C 0.8452 1.0974 2.8330
C -0.2109 -1.7948 2.9064
O -1.1410 0.0399 0.4854
C -2.2994 0.7463 0.0333
C -1.9066 2.1320 -0.4370
Cl -3.3874 3.0397 -0.8375
H -0.8033 0.7717 -5.1029
H 0.3284 1.7940 -4.2120
H 0.0907 0.0850 -3.7353
H -0.5526 3.0561 -1.8159
H 0.9572 1.0014 -1.9268
H 0.7814 1.7812 -0.3661
H 3.0425 -1.3666 -1.8071
H 2.9688 -2.2610 2.3739
H 3.5707 -0.6076 2.3492
H 2.8603 -1.2643 3.8295
H 1.6034 1.7664 2.4223
H 0.9320 1.1326 3.9206
H -0.1382 1.4790 2.5612
H -0.1318 -1.8419 3.9942
H -0.0832 -2.8053 2.5175
H -1.2116 -1.4557 2.6459
H -2.9585 0.8044 0.8946
H -2.7951 0.2019 -0.7689
H -1.4312 2.6737 0.3803

**CS[C@@H]1C[C@](OC(F)(F)F)(/C(=N/O)[Si](C)(C)C)OC[C@H]1Cl, C11H19ClF3NO3SSi**

Frequencies (harmonic, cm-1): 24, 32, 35, 45, 54, 67, 73, 91, 127, 141, 149, 151, 155, 160, 166, 181, 188, 192, 211, 217, 223, 230, 234, 259, 285, 302, 326, 347, 375, 388, 411, 451, 468, 476, 491, 520, 554, 592, 618, 647, 655, 691, 702, 705, 714, 728, 750, 765, 780, 786, 826, 863, 872, 873, 882, 885, 931, 976, 980, 987, 1003, 1022, 1059, 1088, 1110, 1144, 1187, 1210, 1213, 1219, 1249, 1265, 1267, 1285, 1288, 1294, 1296, 1317, 1326, 1356, 1371, 1381, 1393, 1405, 1454, 1462, 1463, 1466, 1469, 1474, 1481, 1484, 1495, 1510, 1657, 3030, 3032, 3032, 3052, 3065, 3075, 3083, 3101, 3108, 3109, 3114, 3133, 3138, 3141, 3141, 3143, 3144, 3162, 3836
Zero-point energy: 189.9 kcal/mol
Entropy at 298.15 K (vibrations below 60 cm^-1 counted as 60): 705.1 J/(mol K)
Rotational constants (GHz): 0.381, 0.159, 0.149

40
CS[C@@H]1C[C@](OC(F)(F)F)(/C(=N/O)[Si](C)(C)C)OC[C@H]1Cl C11H19ClF3NO3SSi
C 5.2960 0.0247 1.1849
S 3.9638 1.2387 1.1399
C 2.5025 0.1712 1.0412
C 1.4770 0.8815 0.1551
C 0.1537 0.1337 0.0903
O 0.3187 -1.1897 -0.5284
C 0.8509 -1.3365 -1.7463
F 0.3821 -0.4651 -2.6421
F 0.5637 -2.5597 -2.1687
F 2.1861 -1.2153 -1.7564
C -0.9801 0.8632 -0.6055
N -0.6600 2.0418 -0.9848
O -1.7365 2.7075 -1.5806
Si -2.7279 0.0919 -0.7833
C -3.8698 1.1049 0.2841
C -3.2161 0.1396 -2.5808
C -2.7355 -1.6781 -0.2023
O -0.3370 -0.1556 1.3581
C 0.5607 -0.8802 2.1962
C 1.8519 -0.1054 2.3865
Cl 2.9011 -1.0757 3.4562
H 5.2268 -0.6420 0.3282
H 6.2218 0.5914 1.1163
H 5.2848 -0.5433 2.1093
H 2.8084 -0.7727 0.5886
H 1.2573 1.8672 0.5652
H 1.8834 1.0387 -0.8403
H -1.3519 3.5553 -1.8156
H -3.5629 1.0507 1.3293
H -4.8898 0.7225 0.2134
H -3.8714 2.1501 -0.0203
H -2.4644 -0.3500 -3.2011
H -3.3381 1.1605 -2.9356
H -4.1590 -0.3933 -2.7176
H -2.3803 -1.7684 0.8228
H -2.1238 -2.3224 -0.8322
H -3.7635 -2.0457 -0.2420
H 0.0424 -1.0063 3.1423
H 0.7720 -1.8613 1.7684
H 1.6628 0.8313 2.9079

**CS[C@@H]1C[C@@H](OC(F)(F)F)CS1, C6H9F3OS2**

Frequencies (harmonic, cm-1): 35, 46, 66, 96, 104, 165, 184, 205, 225, 315, 333, 406, 446, 460, 499, 586, 623, 640, 657, 698, 733, 757, 823, 876, 900, 943, 962, 979, 993, 1011, 1056, 1094, 1134, 1185, 1211, 1236, 1255, 1272, 1312, 1324, 1329, 1350, 1357, 1415, 1471, 1477, 1490, 1496, 3044, 3063, 3071, 3087, 3099, 3128, 3135, 3147, 3149
Zero-point energy: 96.0 kcal/mol
Entropy at 298.15 K (vibrations below 60 cm^-1 counted as 60): 470.9 J/(mol K)
Rotational constants (GHz): 1.624, 0.348, 0.329

21
CS[C@@H]1C[C@@H](OC(F)(F)F)CS1 C6H9F3OS2
C 2.9332 1.2371 1.3707
S 1.6846 0.5666 2.4788
C 0.3070 0.3044 1.3516
C 0.5731 -0.6463 0.1903
C -0.5498 -0.4355 -0.8004
O -1.7516 -0.9424 -0.1755
C -2.6271 -1.5273 -0.9971
F -2.1357 -2.6389 -1.5616
F -3.6993 -1.8561 -0.3028
F -3.0041 -0.7308 -2.0071
C -0.6712 1.0664 -1.0173
S -0.3141 1.8490 0.5893
H 3.3552 0.4736 0.7218
H 2.5072 2.0469 0.7816
H 3.7209 1.6326 2.0068
H -0.4774 -0.0989 1.9903
H 0.6298 -1.6788 0.5294
H 1.5114 -0.3820 -0.2993
H -0.3833 -0.9665 -1.7366
H -1.6669 1.3389 -1.3536
H 0.0582 1.3881 -1.7592

**CS[C@@H]1C[C@@H](OCc2cncc3nncnc23)CC[C@@H]2NCC[C@@H]21, C17H23N5OS**

Frequencies (harmonic, cm-1): 20, 32, 40, 60, 72, 82, 96, 124, 152, 167, 175, 176, 196, 203, 235, 262, 270, 291, 303, 321, 327, 374, 397, 424, 445, 457, 480, 522, 534, 549, 556, 584, 610, 637, 657, 677, 698, 736, 743, 757, 834, 842, 844, 854, 859, 869, 890, 918, 925, 936, 941, 958, 971, 973, 976, 983, 984, 1002, 1009, 1025, 1030, 1055, 1072, 1086, 1110, 1127, 1133, 1142, 1145, 1157, 1162, 1174, 1204, 1231, 1242, 1243, 1259, 1265, 1280, 1283, 1294, 1314, 1318, 1327, 1332, 1343, 1352, 1357, 1373, 1380, 1386, 1397, 1409, 1413, 1417, 1420, 1424, 1441, 1443, 1446, 1473, 1476, 1489, 1490, 1493, 1497, 1520, 1525, 1525, 1549, 1620, 1641, 2922, 2955, 2973, 2993, 3028, 3038, 3040, 3047, 3051, 3052, 3061, 3068, 3074, 3091, 3095, 3101, 3118, 3125, 3141, 3178, 3181, 3195, 3518
Zero-point energy: 247.8 kcal/mol
Entropy at 298.15 K (vibrations below 60 cm^-1 counted as 60): 628.2 J/(mol K)
Rotational constants (GHz): 0.408, 0.140, 0.126

47
CS[C@@H]1C[C@@H](OCc2cncc3nncnc23)CC[C@@H]2NCC[C@@H]21 C17H23N5OS
C 0.4564 1.2928 -3.1374
S 0.2070 -0.4544 -2.7885
C -0.6412 -0.3441 -1.1820
C -0.6705 -1.7557 -0.5883
C -0.4672 -1.7596 0.9270
O 0.6487 -0.9707 1.3333
C 1.8712 -1.3487 0.7318
C 2.9487 -0.5385 1.3791
C 3.8225 -1.0775 2.2882
N 4.8039 -0.3939 2.9482
C 4.9190 0.8850 2.7034
C 4.0797 1.5643 1.7816
N 4.2677 2.8942 1.5826
N 3.4975 3.5017 0.7319
C 2.5509 2.7651 0.0774
N 2.2950 1.4864 0.2043
C 3.0835 0.8457 1.1024
C -1.6586 -1.2324 1.7004
C -2.0933 0.1889 1.3483
C -2.8311 0.3672 0.0220
N -3.8616 -0.6519 -0.1871
C -4.2931 -0.4597 -1.5675
C -2.9600 -0.3726 -2.3026
C -2.0136 0.3198 -1.2989
H 0.9669 1.7661 -2.3000
H -0.4824 1.8032 -3.3423
H 1.0877 1.3540 -4.0207
H 0.0022 0.2797 -0.5579
H 0.1054 -2.3669 -1.0537
H -1.6230 -2.2453 -0.7963
H -0.2823 -2.7971 1.2365
H 2.0627 -2.4164 0.8914
H 1.8564 -1.1548 -0.3452
H 3.7586 -2.1309 2.5296
H 5.6844 1.4477 3.2236
H 1.9574 3.3357 -0.6244
H -2.4952 -1.9137 1.5427
H -1.3975 -1.2638 2.7593
H -2.7675 0.5296 2.1383
H -1.2336 0.8618 1.3764
H -3.2913 1.3671 0.0557
H -4.6255 -0.5404 0.4681
H -4.9144 -1.2886 -1.9021
H -4.8581 0.4738 -1.7008
H -3.0353 0.1688 -3.2432
H -2.5948 -1.3726 -2.5343
H -1.8424 1.3515 -1.6100